**Calculated bond dissociation enthalpies of COCC#CCCc1ccccc1 (isolated molecules, 298.15 K, from a machine-learned potential, ±0.02 eV)**

bond  radicals formed                               bond dissociation enthalpy (eV)
C-O   methyl radical ([CH3]) + [O]CC#CCCc1ccccc1    3.704
C-O   methoxy radical (C[O]) + [CH2]C#CCCc1ccccc1   3.172
C-C   [CH2]OC + [C]#CCCc1ccccc1                     5.208
C-C   [C]#CCOC + [CH2]Cc1ccccc1                     5.470
C-C   [CH2]C#CCOC + benzyl radical ([CH2]c1ccccc1)  2.932
C-C   [CH2]CC#CCOC + phenyl radical ([c]1ccccc1)    4.543
C-H   [CH2]OCC#CCCc1ccccc1 + hydrogen atom ([H])    4.210
C-H   CO[CH]C#CCCc1ccccc1 + hydrogen atom ([H])     3.637
C-H   COCC#C[CH]Cc1ccccc1 + hydrogen atom ([H])     3.891
C-H   COCC#CC[CH]c1ccccc1 + hydrogen atom ([H])     3.898
C-H   COCC#CCCc1[c]cccc1 + hydrogen atom ([H])      4.871
C-H   COCC#CCCc1c[c]ccc1 + hydrogen atom ([H])      4.879
C-H   COCC#CCCc1cc[c]cc1 + hydrogen atom ([H])      4.891